Computed conformers (isolated molecules, atoms numbered as in the SMILES, hydrogens last, ±0.1 kcal/mol):

**O=C(O)C(=O)C(=O)S**

conformer: shape, ΔE (kcal/mol)
- 1: O1-C2-O3-H9 1°; O1-C2-C4-O5 90°; C2-C4-C6-O7 -6°; C4-C6-S8-H10 0°, 0.00
- 2: O1-C2-O3-H9 -180°; O1-C2-C4-O5 -1°; C2-C4-C6-O7 0°; C4-C6-S8-H10 0°; hydrogen bond O3-H···O7 1.75 Å, 0.54
- 3: O1-C2-O3-H9 -1°; O1-C2-C4-O5 -99°; C2-C4-C6-O7 10°; C4-C6-S8-H10 180°, 0.87
- 4: O1-C2-O3-H9 -175°; O1-C2-C4-O5 166°; C2-C4-C6-O7 -49°; C4-C6-S8-H10 -178°; hydrogen bond O3-H···O5 2.10 Å, 2.04

10
O=C(O)C(=O)C(=O)S conformer 1, 0.00 kcal/mol
O 1.51 -1.25 -1.06
C 0.42 -1.12 -0.58
O -0.39 -2.10 -0.18
C -0.22 0.25 -0.40
O -0.91 0.75 -1.24
C 0.16 0.93 0.93
O 0.80 0.31 1.74
S -0.42 2.57 1.15
H 0.07 -2.94 -0.33
H -1.03 2.61 -0.04

10
O=C(O)C(=O)C(=O)S conformer 2, 0.54 kcal/mol
O 0.35 1.54 2.10
C 0.18 0.53 1.49
O 0.10 -0.67 2.06
C 0.05 0.59 -0.06
O 0.11 1.65 -0.62
C -0.15 -0.72 -0.87
O -0.20 -1.80 -0.31
S -0.28 -0.55 -2.60
H -0.03 -1.35 1.37
H -0.14 0.79 -2.56

10
O=C(O)C(=O)C(=O)S conformer 3, 0.87 kcal/mol
O 2.21 0.26 -0.23
C 1.23 -0.29 -0.65
O 1.04 -0.71 -1.90
C 0.06 -0.64 0.26
O -0.10 -1.74 0.72
C -0.87 0.53 0.59
O -0.76 1.58 0.00
S -2.05 0.12 1.83
H 1.82 -0.47 -2.41
H -2.58 1.35 1.79

10
O=C(O)C(=O)C(=O)S conformer 4, 2.04 kcal/mol
O -1.36 -1.64 0.26
C -1.43 -0.46 0.06
O -2.57 0.21 -0.10
C -0.19 0.43 -0.11
O -0.30 1.55 -0.54
C 1.15 -0.15 0.33
O 1.27 -0.67 1.40
S 2.43 0.13 -0.85
H -2.35 1.13 -0.32
H 3.34 -0.54 -0.12

**O=C(O)C(=O)C(=O)c1ccc([N+](=O)[O-])cc1**

- 1: O1-C2-O3-H17 177°; O1-C2-C4-O5 -169°; C2-C4-C6-O7 68°; C4-C6-C8-C9 1°; C10-C11-N12-O13 0°; hydrogen bond O3-H···O5 2.11 Å, 0.00
- 2: O1-C2-O3-H17 -1°; O1-C2-C4-O5 -136°; C2-C4-C6-O7 47°; C4-C6-C8-C9 -175°; C10-C11-N12-O13 179°, 0.24
- 3: O1-C2-O3-H17 1°; O1-C2-C4-O5 130°; C2-C4-C6-O7 -41°; C4-C6-C8-C9 171°; C10-C11-N12-O13 1°, 0.27
- 4: O1-C2-O3-H17 1°; O1-C2-C4-O5 48°; C2-C4-C6-O7 33°; C4-C6-C8-C9 -174°; C10-C11-N12-O13 180°, 1.02
- 5: O1-C2-O3-H17 178°; O1-C2-C4-O5 28°; C2-C4-C6-O7 -34°; C4-C6-C8-C9 -13°; C10-C11-N12-O13 -179°; hydrogen bond O3-H···O7 1.81 Å, 1.92

**O=C(O)C(=O)C(=O)c1ccncc1**

- 1: O1-C2-O3-H14 177°; O1-C2-C4-O5 -169°; C2-C4-C6-O7 69°; C4-C6-C8-C9 180°; hydrogen bond O3-H···O5 2.10 Å, 0.00
- 2: O1-C2-O3-H14 1°; O1-C2-C4-O5 134°; C2-C4-C6-O7 -45°; C4-C6-C8-C9 169°, 0.38
- 3: O1-C2-O3-H14 -1°; O1-C2-C4-O5 -141°; C2-C4-C6-O7 49°; C4-C6-C8-C9 -177°, 0.38
- 4: O1-C2-O3-H14 1°; O1-C2-C4-O5 45°; C2-C4-C6-O7 35°; C4-C6-C8-C9 -173°, 1.09

18
O=C(O)C(=O)C(=O)c1ccncc1 conformer 1, 0.00 kcal/mol
O -0.06 -0.71 3.18
C 0.87 -0.02 2.89
O 1.97 0.13 3.63
C 0.93 0.75 1.57
O 1.96 1.29 1.22
C -0.37 0.87 0.79
O -1.22 1.56 1.29
C -0.50 0.19 -0.53
C -1.70 0.30 -1.23
C -1.81 -0.36 -2.44
N -0.83 -1.09 -2.98
C 0.31 -1.18 -2.30
C 0.53 -0.57 -1.07
H 2.58 0.70 3.15
H -2.51 0.88 -0.82
H -2.73 -0.30 -3.01
H 1.09 -1.78 -2.76
H 1.48 -0.67 -0.58

18
O=C(O)C(=O)C(=O)c1ccncc1 conformer 2, 0.38 kcal/mol
O 3.07 -1.05 -0.99
C 2.56 -1.75 -0.16
O 3.11 -2.83 0.39
C 1.13 -1.51 0.30
O 0.33 -2.39 0.41
C 0.82 -0.05 0.63
O 1.65 0.53 1.31
C -0.47 0.56 0.21
C -0.81 1.81 0.72
C -2.00 2.39 0.30
N -2.83 1.81 -0.58
C -2.48 0.62 -1.06
C -1.32 -0.05 -0.70
H 3.99 -2.93 0.01
H -0.16 2.31 1.43
H -2.31 3.35 0.68
H -3.17 0.18 -1.77
H -1.10 -1.02 -1.12

18
O=C(O)C(=O)C(=O)c1ccncc1 conformer 3, 0.38 kcal/mol
O 0.53 -2.61 2.01
C -0.62 -2.26 2.01
O -1.60 -2.80 2.72
C -1.07 -1.05 1.20
O -1.88 -0.26 1.61
C -0.43 -0.95 -0.19
O -0.47 -1.96 -0.85
C 0.11 0.34 -0.67
C 0.62 0.40 -1.97
C 1.16 1.60 -2.41
N 1.22 2.71 -1.66
C 0.74 2.63 -0.42
C 0.17 1.48 0.12
H -1.22 -3.52 3.24
H 0.59 -0.47 -2.60
H 1.57 1.68 -3.41
H 0.80 3.54 0.17
H -0.21 1.49 1.13

18
O=C(O)C(=O)C(=O)c1ccncc1 conformer 4, 1.09 kcal/mol
O -2.53 3.07 -1.64
C -1.72 2.59 -0.91
O -1.28 3.13 0.24
C -0.98 1.27 -1.18
O -0.53 1.03 -2.27
C -1.02 0.26 -0.04
O -2.04 0.23 0.61
C 0.12 -0.67 0.19
C -0.02 -1.66 1.16
C 1.05 -2.50 1.40
N 2.22 -2.41 0.77
C 2.35 -1.46 -0.15
C 1.33 -0.56 -0.48
H -1.76 3.96 0.37
H -0.96 -1.76 1.69
H 0.97 -3.29 2.14
H 3.30 -1.40 -0.65
H 1.49 0.18 -1.24

**O=C(O)C(=O)F**

- 1: O1-C2-O3-H7 -180°; O1-C2-C4-O5 180°; hydrogen bond O3-H···O5 2.14 Å, 0.00
- 2: O1-C2-O3-H7 0°; O1-C2-C4-O5 -180°, 0.29
- 3: O1-C2-O3-H7 0°; O1-C2-C4-O5 1°, 0.86
- 4: O1-C2-O3-H7 -180°; O1-C2-C4-O5 1°, 2.77

7
O=C(O)C(=O)F conformer 1, 0.00 kcal/mol
O -0.12 -1.71 0.69
C -0.30 -0.58 0.35
O -1.41 0.12 0.59
C 0.73 0.24 -0.42
O 0.57 1.36 -0.77
F 1.84 -0.43 -0.67
H -1.30 1.00 0.21

7
O=C(O)C(=O)F conformer 2, 0.29 kcal/mol
O -0.21 -1.60 0.10
C -0.09 -0.44 -0.19
O -0.22 0.09 -1.40
C 0.23 0.65 0.83
O 0.36 1.80 0.61
F 0.36 0.13 2.05
H -0.42 -0.64 -2.00

7
O=C(O)C(=O)F conformer 3, 0.86 kcal/mol
O -1.58 -0.45 -0.10
C -0.45 -0.11 -0.22
O 0.18 0.19 -1.36
C 0.48 0.04 0.99
O 0.16 -0.19 2.10
F 1.70 0.45 0.66
H -0.47 0.06 -2.07

7
O=C(O)C(=O)F conformer 4, 2.77 kcal/mol
O 0.47 -0.53 1.73
C 0.11 -0.45 0.60
O -0.34 -1.47 -0.12
C 0.14 0.91 -0.12
O 0.51 1.93 0.31
F -0.32 0.79 -1.39
H -0.57 -1.17 -1.01